## Bond strengths (computed, isolated molecules, 298.15 K, some bonds left out, ±2 kJ/mol)

### C#CC1CCCCC1O

bond: radicals formed; bond dissociation enthalpy (kJ/mol)
C-H: C#C[C]1CCCCC1O + hydrogen atom, [H]; 372
C-H: C#CC1CCCC[C]1O + hydrogen atom, [H]; 397
C-O: C#CC1[CH]CCCC1 + hydroxyl radical, [OH]; 411
C-H: C#CC1CC[CH]CC1O + hydrogen atom, [H]; 415
C-H: C#CC1C[CH]CCC1O + hydrogen atom, [H]; 415
C-H: C#CC1[CH]CCCC1O + hydrogen atom, [H]; 418
C-H: C#CC1CCC[CH]C1O + hydrogen atom, [H]; 419
O-H: C#CC1CCCCC1[O] + hydrogen atom, [H]; 450
C-C: [C]#C + OC1[CH]CCCC1; 529
C-H: [C]#CC1CCCCC1O + hydrogen atom, [H]; 556

### C#CC1CCCCC1S

C-S: C#CC1[CH]CCCC1 + sulfanyl radical, [SH]; 317
C-H: C#C[C]1CCCCC1S + hydrogen atom, [H]; 366
S-H: C#CC1CCCCC1[S] + hydrogen atom, [H]; 370
C-H: C#CC1CCCC[C]1S + hydrogen atom, [H]; 394
C-H: C#CC1CC[CH]CC1S + hydrogen atom, [H]; 414
C-H: C#CC1C[CH]CCC1S + hydrogen atom, [H]; 415
C-H: C#CC1CCC[CH]C1S + hydrogen atom, [H]; 416
C-H: C#CC1[CH]CCCC1S + hydrogen atom, [H]; 418
C-C: [C]#C + SC1[CH]CCCC1; 519
C-H: [C]#CC1CCCCC1S + hydrogen atom, [H]; 556

### C=CC1CCCCC1F

C-H: C=C[C]1CCCCC1F + hydrogen atom, [H]; 354
C-H: C=CC1CCCC[C]1F + hydrogen atom, [H]; 413
C-H: C=CC1C[CH]CCC1F + hydrogen atom, [H]; 414
C-H: C=CC1CC[CH]CC1F + hydrogen atom, [H]; 415
C-H: C=CC1[CH]CCCC1F + hydrogen atom, [H]; 416
C-H: C=CC1CCC[CH]C1F + hydrogen atom, [H]; 419
C-C: vinyl radical, [CH]=C + FC1[CH]CCCC1; 419
C-H: C=[C]C1CCCCC1F + hydrogen atom, [H]; 453
C-H: [CH]=CC1CCCCC1F + hydrogen atom, [H]; 463
C-F: C=CC1[CH]CCCC1 + fluorine atom, [F]; 482

### C=CC1CCCCC1N

C-H: C=C[C]1CCCCC1N + hydrogen atom, [H]; 358
C-N: C=CC1[CH]CCCC1 + amino radical, [NH2]; 367
C-H: C=CC1CCCC[C]1N + hydrogen atom, [H]; 381
C-H: C=CC1CC[CH]CC1N + hydrogen atom, [H]; 414
C-H: C=CC1C[CH]CCC1N + hydrogen atom, [H]; 415
C-H: C=CC1[CH]CCCC1N + hydrogen atom, [H]; 415
C-H: C=CC1CCC[CH]C1N + hydrogen atom, [H]; 417
N-H: C=CC1CCCCC1[NH] + hydrogen atom, [H]; 422
C-C: vinyl radical, [CH]=C + NC1[CH]CCCC1; 423
C-H: C=[C]C1CCCCC1N + hydrogen atom, [H]; 451
C-H: [CH]=CC1CCCCC1N + hydrogen atom, [H]; 466

### C=CC1CCCCC1O

C-H: C=C[C]1CCCCC1O + hydrogen atom, [H]; 359
C-H: C=CC1CCCC[C]1O + hydrogen atom, [H]; 393
C-O: C=CC1[CH]CCCC1 + hydroxyl radical, [OH]; 408
C-H: C=CC1CC[CH]CC1O + hydrogen atom, [H]; 414
C-H: C=CC1C[CH]CCC1O + hydrogen atom, [H]; 415
C-H: C=CC1[CH]CCCC1O + hydrogen atom, [H]; 415
C-H: C=CC1CCC[CH]C1O + hydrogen atom, [H]; 419
C-C: vinyl radical, [CH]=C + OC1[CH]CCCC1; 426
O-H: C=CC1CCCCC1[O] + hydrogen atom, [H]; 450
C-H: C=[C]C1CCCCC1O + hydrogen atom, [H]; 452
C-H: [CH]=CC1CCCCC1O + hydrogen atom, [H]; 466

### CC1CCCCC1Br

C-Br: CC1[CH]CCCC1 + bromine atom, [Br]; 303
C-C: methyl radical, [CH3] + BrC1[CH]CCCC1; 361
C-H: CC1CCC[CH]C1Br + hydrogen atom, [H]; 404
C-H: CC1CCCC[C]1Br + hydrogen atom, [H]; 411
C-H: CC1[CH]CCCC1Br + hydrogen atom, [H]; 415
C-H: CC1C[CH]CCC1Br + hydrogen atom, [H]; 415
C-H: CC1CC[CH]CC1Br + hydrogen atom, [H]; 415
C-H: [CH2]C1CCCCC1Br + hydrogen atom, [H]; 428

### CC1CCCCC1C#N

C-H: CC1CCCC[C]1C#N + hydrogen atom, [H]; 380
C-C: methyl radical, [CH3] + N#CC1[CH]CCCC1; 380
C-H: C[C]1CCCCC1C#N + hydrogen atom, [H]; 411
C-H: CC1C[CH]CCC1C#N + hydrogen atom, [H]; 415
C-H: CC1CC[CH]CC1C#N + hydrogen atom, [H]; 415
C-H: CC1[CH]CCCC1C#N + hydrogen atom, [H]; 416
C-H: CC1CCC[CH]C1C#N + hydrogen atom, [H]; 419
C-H: [CH2]C1CCCCC1C#N + hydrogen atom, [H]; 427
C-C: CC1[CH]CCCC1 + [C]#N; 507

### CC1CCCCC1CN

C-C: CC1[CH]CCCC1 + [CH2]N; 336
C-N: [CH2]C1CCCCC1C + amino radical, [NH2]; 355
C-C: methyl radical, [CH3] + NCC1[CH]CCCC1; 368
C-H: CC1CCCCC1[CH]N + hydrogen atom, [H]; 384
C-H: C[C]1CCCCC1CN + hydrogen atom, [H]; 407
C-H: CC1CCCC[C]1CN + hydrogen atom, [H]; 408
C-H: CC1CC[CH]CC1CN + hydrogen atom, [H]; 413
N-H: CC1CCCCC1C[NH] + hydrogen atom, [H]; 414
C-H: CC1C[CH]CCC1CN + hydrogen atom, [H]; 414
C-H: CC1CCC[CH]C1CN + hydrogen atom, [H]; 414
C-H: CC1[CH]CCCC1CN + hydrogen atom, [H]; 415
C-H: [CH2]C1CCCCC1CN + hydrogen atom, [H]; 425